Torsional energies, computed (gas phase, the rest relaxed at each angle, atoms numbered as in the SMILES, hydrogens last, machine-learned potential, ±0.1 kcal/mol)

N=Cc1ccc(C(F)(F)F)cc1

N1-C2-C3-C4 angle (degrees)	torsional energy (kcal/mol)
-165	0.3
-150	1.1
-135	2.4
-120	4.1
-105	5.5
-90	6.1
-75	5.5
-60	4.1
-45	2.5
-30	1.1
-15	0.3
0	0.0
15	0.3
30	1.1
45	2.5
60	4.1
75	5.5
90	6.1
105	5.5
120	4.1
135	2.4
150	1.1
165	0.3
180	0.0

Oc1cc(-c2cccs2)[nH]n1

C3-C4-C5-C6 angle (degrees)	torsional energy (kcal/mol)
-165	0.1
-150	0.0
-135	0.2
-120	0.8
-105	1.5
-90	1.8
-75	1.5
-60	0.8
-45	0.2
-30	0.0
-15	0.1
0	0.3
15	0.1
30	0.0
45	0.2
60	0.8
75	1.5
90	1.8
105	1.5
120	0.8
135	0.2
150	0.0
165	0.1
180	0.3

C=Cc1cccc(C(F)F)c1

C1-C2-C3-C4 angle (degrees)	torsional energy (kcal/mol)
-165	0.0
-150	0.2
-135	0.9
-120	2.0
-105	3.1
-90	3.5
-75	3.1
-60	2.0
-45	1.0
-30	0.3
-15	0.0
0	0.0
15	0.0
30	0.3
45	1.0
60	2.0
75	3.1
90	3.5
105	3.1
120	2.0
135	0.9
150	0.2
165	0.0
180	0.0

C[S@@](=O)C1C=COC=C1

C1-S2-C4-C5 angle (degrees)	torsional energy (kcal/mol)
-165	2.5
-150	3.7
-135	4.9
-120	5.4
-105	4.5
-90	2.6
-75	0.8
-60	0.0
-45	0.4
-30	1.7
-15	3.4
0	4.4
15	4.3
30	3.3
45	2.0
60	1.2
75	1.4
90	2.3
105	3.7
120	4.6
135	4.4
150	3.4
165	2.4
180	2.0

C[C@@H](C=O)C1CCC1

C1-C2-C3-O4 angle (degrees)	torsional energy (kcal/mol)
-165	1.1
-150	0.5
-135	0.2
-120	0.2
-105	0.4
-90	0.7
-75	1.2
-60	1.4
-45	1.3
-30	0.8
-15	0.3
0	0.0
15	0.1
30	0.6
45	1.1
60	1.3
75	1.2
90	0.7
105	0.2
120	0.0
135	0.3
150	0.9
165	1.5
180	1.5